## Geometry and vibrations (computed, isolated molecules, Å, at the energy minimum)

### CC(C)N(O)[C@@]1(CC(=O)c2cnccc2CN)CCSCS1, C15H23N3O2S2

45
C15H23N3O2S2
C -1.9347 -0.3994 1.8847
H -2.6299 -2.4535 2.1148
C 2.2325 0.2343 -2.6337
N 1.8524 -1.4325 1.4776
H 1.4671 0.5633 -3.3253
H -1.0261 -2.1298 2.7886
H 2.1775 -0.5074 1.7301
C -0.3575 2.9740 -0.9538
O -2.0409 -1.6883 -0.0192
H 3.6819 -2.2196 0.8792
H 0.4264 3.7213 -0.8516
N -1.2388 -0.6606 0.5984
H 5.0271 -0.8365 -0.3360
C -1.2008 0.5906 2.7820
C -0.6458 -0.2540 -1.7388
H -2.4695 -1.5394 3.6182
H 2.2732 -2.9378 0.1151
C -2.8532 2.3230 0.0342
H -0.1662 0.2751 2.9206
H -2.9510 -0.0397 1.6812
C 4.2025 -0.5614 -0.9797
H -3.2804 0.3073 -0.6044
H 5.3962 0.7458 -2.2015
C -2.5183 1.0731 -0.7640
C -1.1671 0.4062 -0.4373
C 2.9394 -1.0924 -0.7525
C 2.7088 -1.9973 0.4403
H -1.4525 -0.8329 -2.1845
S 0.0982 1.6154 0.1281
C 4.4123 0.3298 -2.0267
H 0.8977 -1.3274 1.1480
C -2.0271 -1.7221 2.6399
H -2.6837 2.1736 1.0971
H -3.9007 2.5853 -0.1059
H -1.1970 1.6103 2.4162
O 0.3260 -2.3557 -1.2138
C 0.5265 -1.1868 -1.5046
H -0.3760 0.5497 -2.4205
N 3.4505 0.7293 -2.8590
H -1.6866 0.5773 3.7571
H -0.3737 2.6412 -1.9908
C 1.9167 -0.6679 -1.6188
S -1.9229 3.7783 -0.5194
H -1.3663 -2.2841 -0.3834
H -2.5462 1.3225 -1.8265

Vibrational wavenumbers, cm⁻¹: 29, 38, 52, 65, 80, 104, 115, 125, 147, 166, 175, 193, 195, 207, 227, 241, 264, 272, 293, 312, 319, 337, 344, 358, 384, 408, 421, 434, 444, 462, 484, 494, 509, 533, 569, 611, 631, 641, 661, 681, 712, 729, 748, 762, 780, 796, 824, 836, 863, 889, 903, 918, 933, 935, 941, 950, 952, 975, 993, 1001, 1004, 1037, 1055, 1086, 1093, 1111, 1114, 1155, 1161, 1167, 1172, 1201, 1202, 1208, 1215, 1226, 1240, 1264, 1270, 1305, 1320, 1328, 1340, 1358, 1368, 1380, 1383, 1401, 1407, 1426, 1440, 1450, 1457, 1479, 1481, 1488, 1491, 1495, 1499, 1511, 1524, 1528, 1599, 1633, 1677, 1716, 2992, 3040, 3043, 3048, 3056, 3060, 3075, 3080, 3088, 3111, 3120, 3127, 3133, 3135, 3135, 3168, 3169, 3169, 3172, 3190, 3459, 3556, 3631
Zero-point energy: 985.1 kJ/mol
Entropy at 298.15 K (vibrations below 60 cm^-1 counted as 60): 638.7 J/(mol K)
Rotational constants (GHz): 0.344, 0.214, 0.165

### N[C@@]1(Cc2ccco2)CC[C@@H]1/C=N/O, C10H14N2O2

28
C10H14N2O2
H 1.4226 1.0286 1.1319
H 0.8791 -2.2592 0.4421
C -0.7257 -0.2719 0.0864
C -1.0768 -0.4586 3.7776
H -0.5968 -0.5672 -3.2830
H -1.3161 1.3952 2.5130
C 1.6547 0.6464 0.1392
C -0.7892 -1.7163 3.3713
H -1.3747 -0.9658 -0.4523
H 2.1703 2.0909 -1.5271
C -0.2848 0.3327 -2.7568
H 2.0453 -1.9404 -0.6579
N 1.0599 -1.8299 -0.4566
H -1.2462 -0.1400 4.7902
C -1.1138 0.3414 2.5889
H 0.5223 2.2245 -0.8976
H 1.7137 -0.2000 -2.3329
O -0.6450 -1.7600 2.0169
O -1.9964 1.2376 -3.8079
C 0.8715 0.2813 -1.8289
H 2.6843 0.2884 0.1223
H -1.0811 0.7367 -0.1238
C 1.3468 1.5402 -1.0815
C 0.6993 -0.4297 -0.4489
H -0.6637 -2.6500 3.8869
H -2.3844 2.1142 -3.8477
C -0.8475 -0.4901 1.5499
N -0.9277 1.4211 -2.9139

Vibrational wavenumbers, cm⁻¹: 30, 49, 75, 100, 120, 150, 210, 236, 274, 286, 312, 333, 383, 401, 412, 444, 528, 606, 610, 637, 686, 741, 763, 768, 817, 826, 853, 877, 888, 902, 915, 938, 948, 955, 960, 1005, 1029, 1047, 1071, 1094, 1114, 1156, 1162, 1181, 1196, 1219, 1242, 1248, 1259, 1279, 1284, 1329, 1341, 1380, 1394, 1423, 1445, 1465, 1488, 1512, 1552, 1642, 1665, 1695, 3044, 3048, 3056, 3088, 3108, 3115, 3116, 3146, 3256, 3267, 3292, 3499, 3587, 3843
Zero-point energy: 612.6 kJ/mol
Entropy at 298.15 K (vibrations below 60 cm^-1 counted as 60): 479.2 J/(mol K)
Rotational constants (GHz): 1.270, 0.382, 0.354

### N[C@@]1(Cc2ccco2)CC[C@@H]1/C=N\O, C10H14N2O2

28
C10H14N2O2
C -0.9568 -0.3045 1.6305
C -0.8450 -1.7152 -0.5585
H -0.2329 -2.4396 -0.0348
H 3.5341 0.4936 2.3256
H -1.9910 1.3545 -1.8644
N -1.0018 -1.9830 -1.7966
O 2.0298 0.9399 0.9774
C -0.9750 0.9234 -0.1702
O -1.7931 -0.9905 -2.4218
C 0.4042 1.0276 -0.8304
C 3.2045 -0.9252 0.6321
H 3.9329 -1.7063 0.7559
C 3.0377 0.1509 1.4370
H 0.3266 0.6176 -1.8391
H -2.7897 1.7617 -0.5092
H -1.9448 1.6524 1.6310
H 0.6282 2.0913 -0.9234
H -1.8745 -1.3364 -3.3133
H -0.1804 1.8210 1.7425
H -1.6061 -0.6771 2.4188
N -1.8738 1.7527 -0.9399
H 0.0573 -0.6648 1.8008
H 2.0501 -1.4625 -1.2311
C 1.5323 0.3442 -0.1481
C -1.4097 -0.5537 0.1785
C 2.2247 -0.7965 -0.4045
C -0.9886 1.2124 1.3470
H -2.4996 -0.5881 0.1080

Vibrational wavenumbers, cm⁻¹: 54, 65, 90, 121, 152, 157, 216, 253, 287, 301, 318, 348, 366, 411, 440, 482, 568, 587, 612, 655, 725, 740, 748, 774, 814, 832, 870, 880, 883, 897, 903, 905, 938, 947, 961, 1017, 1022, 1038, 1095, 1110, 1123, 1131, 1176, 1182, 1202, 1230, 1242, 1254, 1262, 1280, 1304, 1316, 1334, 1366, 1376, 1391, 1425, 1472, 1486, 1507, 1548, 1638, 1664, 1700, 3047, 3049, 3064, 3068, 3100, 3126, 3141, 3172, 3256, 3266, 3290, 3492, 3576, 3840
Zero-point energy: 614.2 kJ/mol
Entropy at 298.15 K (vibrations below 60 cm^-1 counted as 60): 467.8 J/(mol K)
Rotational constants (GHz): 1.080, 0.582, 0.484

### N[C@@]1(Cc2ccco2)CC[C@H]1/C=N/O, C10H14N2O2

28
C10H14N2O2
H -1.9896 2.2245 1.6068
C -2.0562 1.3467 0.9676
C -0.7347 0.5790 0.7609
C -2.1484 1.5646 -0.5581
N 0.1506 1.5947 -2.3545
C -0.5424 -0.7033 1.5611
C 0.6281 -1.4916 1.0993
H -1.4418 -1.3158 1.4810
H 0.3134 2.2952 0.4300
C 1.6413 -2.8319 -0.3132
C 1.9172 -1.5911 1.5144
H 1.2537 0.9992 0.6908
O 1.2252 1.4578 -3.2505
C -1.1617 0.3976 -0.7547
N 0.3977 1.4542 0.9888
H 1.2908 2.3365 -3.6296
H 3.6062 -2.7825 0.6067
H -2.8436 0.6882 1.3330
H 0.4995 -0.3954 -2.0179
H 2.3389 -1.1008 2.3742
C -0.0992 0.4825 -1.7836
H -3.1238 1.4599 -1.0259
H -1.7079 2.5090 -0.8693
H -1.6919 -0.5504 -0.8587
H -0.3998 -0.4381 2.6087
H 1.6552 -3.4735 -1.1744
O 0.4447 -2.2481 -0.0250
C 2.5785 -2.4671 0.5922

Vibrational wavenumbers, cm⁻¹: 28, 52, 64, 75, 113, 150, 196, 228, 282, 295, 314, 322, 387, 394, 397, 436, 512, 611, 618, 659, 688, 733, 748, 780, 812, 826, 878, 886, 901, 912, 922, 944, 948, 957, 964, 991, 1026, 1044, 1059, 1093, 1111, 1151, 1172, 1178, 1192, 1225, 1242, 1258, 1261, 1280, 1283, 1305, 1340, 1381, 1397, 1424, 1444, 1469, 1486, 1510, 1550, 1640, 1659, 1691, 3051, 3063, 3066, 3083, 3108, 3117, 3124, 3143, 3256, 3267, 3291, 3480, 3562, 3845
Zero-point energy: 612.2 kJ/mol
Entropy at 298.15 K (vibrations below 60 cm^-1 counted as 60): 483.3 J/(mol K)
Rotational constants (GHz): 0.914, 0.564, 0.417